**Calculated electron affinities of radicals (isolated molecules, 298.15 K, ±0.5 kcal/mol)**

radical	anion	electron affinity (kcal/mol)
CSC1CCN(C([NH])=O)C(=O)C1	CSC1CCN(C([NH-])=O)C(=O)C1	69.7
CSC1[CH]C(=O)N(C(N)=O)CC1	CSC1[CH-]C(=O)N(C(N)=O)CC1	55.7
[C]#CC=C(c1ccco1)C1CC1	[C-]#CC=C(c1ccco1)C1CC1	69.2